Bond dissociation enthalpies (calculated, isolated molecules, 298.15 K, from a machine-learned potential, ±2 kJ/mol):

NC(=O)CC=CCC1CC1

| bond | radicals formed | bond dissociation enthalpy (kJ/mol) |
| --- | --- | --- |
| C-N | amino radical ([NH2]) + O=[C]CC=CCC1CC1 | 415 |
| C-C | N[C]=O + [CH2]C=CCC1CC1 | 307 |
| C-C | [CH2]C(N)=O + [CH]=CCC1CC1 | 412 |
| C-C | [CH]=CCC(N)=O + [CH2]C1CC1 | 416 |
| C-C | [CH2]C=CCC(N)=O + [CH]1CC1 | 352 |
| N-H | [NH]C(=O)CC=CCC1CC1 + hydrogen atom ([H]) | 473 |
| C-H | NC(=O)[CH]C=CCC1CC1 + hydrogen atom ([H]) | 345 |
| C-H | NC(=O)C[C]=CCC1CC1 + hydrogen atom ([H]) | 455 |
| C-H | NC(=O)CC=[C]CC1CC1 + hydrogen atom ([H]) | 454 |
| C-H | NC(=O)CC=C[CH]C1CC1 + hydrogen atom ([H]) | 350 |
| C-H | NC(=O)CC=CC[C]1CC1 + hydrogen atom ([H]) | 446 |
| C-H | NC(=O)CC=CCC1[CH]C1 + hydrogen atom ([H]) | 456 |

COCCC(CC1CC1)C1CC1

| bond | radicals formed | bond dissociation enthalpy (kJ/mol) |
| --- | --- | --- |
| C-O | methyl radical ([CH3]) + [O]CCC(CC1CC1)C1CC1 | 347 |
| C-O | methoxy radical (C[O]) + [CH2]CC(CC1CC1)C1CC1 | 356 |
| C-C | [CH2]OC + [CH2]C(CC1CC1)C1CC1 | 359 |
| C-C | [CH2]COC + [CH](CC1CC1)C1CC1 | 362 |
| C-C | COCC[CH]C1CC1 + [CH2]C1CC1 | 347 |
| C-C | [CH2]C(CCOC)C1CC1 + [CH]1CC1 | 406 |
| C-C | COCC[CH]CC1CC1 + [CH]1CC1 | 407 |
| C-H | [CH2]OCCC(CC1CC1)C1CC1 + hydrogen atom ([H]) | 402 |
| C-H | CO[CH]CC(CC1CC1)C1CC1 + hydrogen atom ([H]) | 395 |
| C-H | COC[CH]C(CC1CC1)C1CC1 + hydrogen atom ([H]) | 414 |
| C-H | COCC[C](CC1CC1)C1CC1 + hydrogen atom ([H]) | 404 |
| C-H | COCCC([CH]C1CC1)C1CC1 + hydrogen atom ([H]) | 401 |
| C-H | COCCC(C[C]1CC1)C1CC1 + hydrogen atom ([H]) | 441 |
| C-H | COCCC(CC1[CH]C1)C1CC1 + hydrogen atom ([H]) | 452 |
| C-H | COCCC(CC1CC1)[C]1CC1 + hydrogen atom ([H]) | 443 |
| C-H | COCCC(CC1CC1)C1[CH]C1 + hydrogen atom ([H]) | 455 |

NC(=O)C1CCCCC1[N+](=O)[O-]

| bond | radicals formed | bond dissociation enthalpy (kJ/mol) |
| --- | --- | --- |
| C-N | amino radical ([NH2]) + O=[C]C1CCCCC1[N+](=O)[O-] | 422 |
| C-C | N[C]=O + O=[N+]([O-])C1[CH]CCCC1 | 366 |
| N-H | [NH]C(=O)C1CCCCC1[N+](=O)[O-] + hydrogen atom ([H]) | 471 |
| C-H | NC(=O)[C]1CCCCC1[N+](=O)[O-] + hydrogen atom ([H]) | 394 |
| C-H | NC(=O)C1[CH]CCCC1[N+](=O)[O-] + hydrogen atom ([H]) | 418 |
| C-H | NC(=O)C1C[CH]CCC1[N+](=O)[O-] + hydrogen atom ([H]) | 416 |
| C-H | NC(=O)C1CC[CH]CC1[N+](=O)[O-] + hydrogen atom ([H]) | 417 |
| C-H | NC(=O)C1CCC[CH]C1[N+](=O)[O-] + hydrogen atom ([H]) | 419 |
| C-H | NC(=O)C1CCCC[C]1[N+](=O)[O-] + hydrogen atom ([H]) | 388 |
| C-N | NC(=O)C1[CH]CCCC1 + O=[N+][O-] | 268 |